## Bonds broken and formed (calculated, gas phase, 298.15 K, bond dissociation enthalpies in kJ/mol, ±2 kJ/mol)

C=Cc1nc(C=O)cs1 + CCl → C=CC + O=Cc1csc(Cl)n1: ΔH 29.0 kJ/mol
  broken: C-C in C=Cc1nc(C=O)cs1 492.3, C-Cl in CCl 349.7
  formed: C-C in C=CC 423.0, C-Cl in O=Cc1csc(Cl)n1 390.0